Calculated effects of one substituent (gas phase, 298.15 K, machine-learned potential, ±0.5 kcal/mol)

**Bond dissociation enthalpy**

{"substituent": "tert-butyl", "molecule": "CC(=O)CNCC(C)(C)C", "product": "[CH2]C(C)=O + CC(C)(C)C[NH]", "bond_dissociation_enthalpy_kcal_per_mol": 76.5}
{"substituent": "isopropyl", "molecule": "CC(=O)CNCC(C)C", "product": "[CH2]C(C)=O + CC(C)C[NH]", "bond_dissociation_enthalpy_kcal_per_mol": 76.7}
{"substituent": "ethynyl", "molecule": "C#CCNCC(C)=O", "product": "C#CC[NH] + [CH2]C(C)=O", "bond_dissociation_enthalpy_kcal_per_mol": 78.9}
{"substituent": "cyano", "molecule": "CC(=O)CNCC#N", "product": "[CH2]C(C)=O + N#CC[NH]", "bond_dissociation_enthalpy_kcal_per_mol": 80.2}
{"substituent": "acetoxy", "molecule": "CC(=O)CNCOC(C)=O", "product": "[CH2]C(C)=O + CC(=O)OC[NH]", "bond_dissociation_enthalpy_kcal_per_mol": 80.2}

**Deprotonation enthalpy**

{"substituent": "cyano", "molecule": "COCC(=O)CC#N", "product": "CO[CH-]C(=O)CC#N", "deprotonation_enthalpy_kcal_per_mol": 351.1}
{"substituent": "acetamido", "molecule": "COCC(=O)CNC(C)=O", "product": "CO[CH-]C(=O)CNC(C)=O", "deprotonation_enthalpy_kcal_per_mol": 353.1}
{"substituent": "hydroxymethyl", "molecule": "COCC(=O)CCO", "product": "CO[CH-]C(=O)CCO", "deprotonation_enthalpy_kcal_per_mol": 354.0}
{"substituent": "benzyl", "molecule": "COCC(=O)CCc1ccccc1", "product": "CO[CH-]C(=O)CCc1ccccc1", "deprotonation_enthalpy_kcal_per_mol": 359.8}
{"substituent": "isopropyl", "molecule": "COCC(=O)CC(C)C", "product": "CO[CH-]C(=O)CC(C)C", "deprotonation_enthalpy_kcal_per_mol": 362.9}

{"substituent": "methylsulfonyl", "molecule": "CS(=O)(=O)CNC(=O)NCO", "product": "CS(=O)(=O)C[N-]C(=O)NCO", "deprotonation_enthalpy_kcal_per_mol": 337.0}
{"substituent": "hydroxymethyl", "molecule": "O=C(NCO)NCCO", "product": "O=C([N-]CCO)NCO", "deprotonation_enthalpy_kcal_per_mol": 346.0}
{"substituent": "mercapto", "molecule": "O=C(NCO)NCS", "product": "O=C([N-]CS)NCO", "deprotonation_enthalpy_kcal_per_mol": 346.2}
{"substituent": "methoxy", "molecule": "COCNC(=O)NCO", "product": "COC[N-]C(=O)NCO", "deprotonation_enthalpy_kcal_per_mol": 350.6}
{"substituent": "methyl", "molecule": "CCNC(=O)NCO", "product": "CC[N-]C(=O)NCO", "deprotonation_enthalpy_kcal_per_mol": 354.7}